Computed vibrations (isolated molecules, harmonic)

**COC(=O)[C@@H](O)N(C)C, C5H11NO3**

Frequencies (harmonic, cm-1): 40, 85, 114, 154, 196, 230, 237, 246, 277, 345, 383, 413, 430, 455, 632, 676, 796, 894, 939, 1016, 1074, 1084, 1096, 1119, 1185, 1191, 1218, 1226, 1257, 1309, 1320, 1396, 1444, 1457, 1476, 1488, 1494, 1498, 1503, 1507, 1514, 1529, 1782, 2994, 2996, 3068, 3075, 3086, 3086, 3124, 3126, 3152, 3187, 3750
Zero-point energy: 106.3 kcal/mol
Entropy at 298.15 K (vibrations below 60 cm^-1 counted as 60): 416.8 J/(mol K)
Rotational constants (GHz): 2.753, 1.094, 0.976

**C=CCCBOC, C5H11BO**

Frequencies (harmonic, cm-1): 65, 79, 101, 134, 157, 196, 286, 346, 431, 563, 621, 677, 839, 888, 900, 930, 987, 1012, 1031, 1038, 1131, 1153, 1173, 1198, 1226, 1260, 1315, 1341, 1354, 1404, 1442, 1459, 1493, 1502, 1508, 1521, 1692, 2558, 3000, 3031, 3044, 3046, 3078, 3129, 3136, 3139, 3157, 3232
Zero-point energy: 97.2 kcal/mol
Entropy at 298.15 K (vibrations below 60 cm^-1 counted as 60): 390.5 J/(mol K)
Rotational constants (GHz): 4.902, 1.316, 1.126